## Bond lengths and angles of COC(=O)C[C@@H](F)C(=O)O, computed (gas phase, atoms numbered as in the SMILES, hydrogens last)

| bond | length (Å) |
| --- | --- |
| C1-O2 | 1.435 |
| O2-C3 | 1.335 |
| C3=O4 | 1.204 |
| C3-C5 | 1.506 |
| C5-C6 | 1.509 |
| C6-F7 | 1.391 |
| C6-C8 | 1.524 |
| C8=O9 | 1.198 |
| C8-O10 | 1.331 |

| angle | value (degrees) |
| --- | --- |
| C1-O2-C3 | 114.3 |
| O2-C3-O4 | 124.3 |
| O2-C3-C5 | 111.2 |
| O4-C3-C5 | 124.5 |
| C3-C5-C6 | 111.7 |
| C5-C6-F7 | 110.0 |
| C5-C6-C8 | 112.4 |
| F7-C6-C8 | 110.3 |
| C6-C8-O9 | 120.3 |
| C6-C8-O10 | 116.4 |
| O9-C8-O10 | 123.2 |